# Reaction thermochemistry (computed, isolated molecules, 298.15 K, ±0.02 to 0.05 eV)

reaction,reaction enthalpy (eV)
CP(C)CSSCC(C)(C)C + methane (C) ⇌ ethane (CC) + CC(C)CSSCP(C)C,0.170
CP(C)CSSCC(C)(C)C + hydrogen ([H][H]) ⇌ CC(C)(C)CS + CP(C)CS,-0.210
CP(C)CSSCC(C)(C)C + methane (C) ⇌ isobutane (CC(C)C) + CCSSCP(C)C,0.183
CP(C)CSSCC(C)(C)C + chlorine (ClCl) ⇌ CP(CCl)CSSCC(C)(C)C + hydrogen chloride (Cl),-1.203
ON=Cc1ccc(Cc2ccnc(NO)c2)cc1 + nitric acid (O[N+](=O)[O-]) ⇌ O=[N+]([O-])c1cc(C=NO)ccc1Cc1ccnc(NO)c1 + water (O),-1.191
ON=Cc1ccc(Cc2ccnc(NO)c2)cc1 + nitric acid (O[N+](=O)[O-]) ⇌ O=[N+]([O-])c1c(Cc2ccc(C=NO)cc2)ccnc1NO + water (O),-1.131
ON=Cc1ccc(Cc2ccnc(NO)c2)cc1 + chlorine (ClCl) ⇌ ON=Cc1ccc(Cc2ccnc(NO)c2Cl)cc1 + hydrogen chloride (Cl),-1.242
ON=Cc1ccc(Cc2ccnc(NO)c2)cc1 + methane (C) ⇌ C=NO + Cc1ccc(Cc2ccnc(NO)c2)cc1,0.372
C#CCNC(=O)c1cccc(C(N)=O)c1 + methane (C) ⇌ propyne (C#CC) + CNC(=O)c1cccc(C(N)=O)c1,0.042
C#CCNC(=O)c1cccc(C(N)=O)c1 + methane (C) ⇌ C#CCNC=O + Cc1cccc(C(N)=O)c1,0.384
C#CCNC(=O)c1cccc(C(N)=O)c1 + chlorine (ClCl) ⇌ C#CCNC(=O)c1cccc(C(N)=O)c1Cl + hydrogen chloride (Cl),-0.976
C#CCNC(=O)c1cccc(C(N)=O)c1 + chlorine (ClCl) ⇌ C#CC(Cl)NC(=O)c1cccc(C(N)=O)c1 + hydrogen chloride (Cl),-1.178
N#CC1SSCC1F + chlorine (ClCl) ⇌ N#CC1(Cl)SSCC1F + hydrogen chloride (Cl),-0.960
N#CC1SSCC1F + chlorine (ClCl) ⇌ N#CC1SSC(Cl)C1F + hydrogen chloride (Cl),-1.099
N#CC1SSCC1F + hydrogen ([H][H]) ⇌ N#CC(S)C(F)CS,-0.612
N#CC1SSCC1F + water (O) ⇌ NC(=O)C1SSCC1F,-1.020
ClCCC(Cl)c1cccs1 + chlorine (ClCl) ⇌ ClCCC(Cl)c1cc(Cl)cs1 + hydrogen chloride (Cl),-1.184
ClCCC(Cl)c1cccs1 + chlorine (ClCl) ⇌ ClCCC(Cl)(Cl)c1cccs1 + hydrogen chloride (Cl),-1.067
ClCCC(Cl)c1cccs1 ⇌ C=CC(Cl)c1cccs1 + hydrogen chloride (Cl),0.744
ClCCC(Cl)c1cccs1 + methane (C) ⇌ CCC(Cl)c1cccs1 + chloromethane (CCl),0.200
C=CN1CCC([N+](=O)[O-])CC1=O + hydrogen bromide (Br) ⇌ CC(Br)N1CCC([N+](=O)[O-])CC1=O,-0.696
C=CN1CCC([N+](=O)[O-])CC1=O + water (O) ⇌ CC(O)N1CCC([N+](=O)[O-])CC1=O,-0.588
C=CN1CCC([N+](=O)[O-])CC1=O + water (O) ⇌ O=C1CC([N+](=O)[O-])CCN1CCO,-0.299
C=CN1CCC([N+](=O)[O-])CC1=O + 3 hydrogen ([H][H]) ⇌ C=CN1CCC(N)CC1=O + 2 water (O),-4.549